Calculated vibrations (gas phase, harmonic)

**C=NC(=O)C[C@@H]1CO1, C5H7NO2**

Frequencies (harmonic, cm-1): 79, 89, 111, 173, 274, 352, 389, 447, 558, 692, 784, 800, 853, 883, 939, 980, 1076, 1080, 1101, 1160, 1172, 1190, 1228, 1254, 1299, 1356, 1441, 1483, 1513, 1533, 1708, 1769, 3069, 3078, 3126, 3126, 3144, 3189, 3228
Zero-point energy: 73.9 kcal/mol
Entropy at 298.15 K (vibrations below 60 cm^-1 counted as 60): 369.0 J/(mol K)
Rotational constants (GHz): 3.387, 1.729, 1.530

**C=NC(=O)CCCl, C4H6ClNO**

Frequencies (harmonic, cm-1): 58, 77, 112, 234, 268, 339, 477, 499, 632, 697, 732, 831, 929, 968, 1063, 1083, 1149, 1220, 1236, 1256, 1339, 1368, 1458, 1491, 1504, 1696, 1778, 3047, 3072, 3105, 3134, 3169, 3188
Zero-point energy: 61.8 kcal/mol
Entropy at 298.15 K (vibrations below 60 cm^-1 counted as 60): 368.2 J/(mol K)
Rotational constants (GHz): 3.176, 1.587, 1.349

**C=NC(=O)CO, C3H5NO2**

Frequencies (harmonic, cm-1): 73, 105, 248, 292, 384, 421, 550, 638, 747, 893, 1040, 1088, 1116, 1189, 1228, 1260, 1319, 1461, 1495, 1505, 1696, 1766, 3027, 3061, 3068, 3193, 3743
Zero-point energy: 52.3 kcal/mol
Entropy at 298.15 K (vibrations below 60 cm^-1 counted as 60): 334.7 J/(mol K)
Rotational constants (GHz): 9.289, 2.370, 2.012

**C=NC(=O)COC, C4H7NO2**

Frequencies (harmonic, cm-1): 66, 79, 138, 180, 258, 299, 357, 443, 558, 636, 749, 886, 969, 1042, 1086, 1126, 1183, 1197, 1230, 1244, 1317, 1404, 1460, 1485, 1496, 1498, 1524, 1688, 1788, 2998, 3010, 3066, 3084, 3095, 3153, 3188
Zero-point energy: 70.0 kcal/mol
Entropy at 298.15 K (vibrations below 60 cm^-1 counted as 60): 366.1 J/(mol K)
Rotational constants (GHz): 7.491, 1.526, 1.374